Calculated geometry (isolated molecules, Å, at the energy minimum):

**C=CN[C@@H](C(=O)O)[Si](C)(C)C, C7H15NO2Si**

26
C=CN[C@@H](C(=O)O)[Si](C)(C)C
C -1.65 3.07 -0.26
C -1.49 2.32 0.84
N -0.92 1.05 0.91
C -0.17 0.58 -0.23
C 1.10 1.35 -0.46
O 1.78 1.84 0.41
O 1.44 1.40 -1.77
Si 0.21 -1.28 0.01
C 0.92 -1.49 1.73
C 1.44 -1.84 -1.27
C -1.41 -2.19 -0.16
H -1.28 2.77 -1.23
H -2.17 4.01 -0.19
H -1.87 2.67 1.79
H -0.45 0.89 1.79
H -0.79 0.65 -1.13
H 2.29 1.86 -1.81
H 1.77 -0.83 1.88
H 0.18 -1.28 2.50
H 1.25 -2.52 1.87
H 1.08 -1.63 -2.28
H 2.40 -1.34 -1.15
H 1.60 -2.91 -1.19
H -1.80 -2.10 -1.17
H -1.29 -3.25 0.05
H -2.15 -1.79 0.53

Rotational constants (GHz): 1.201, 0.737, 0.605

**C#C[C@@H](Cc1ccncn1)Cc1ccc(N)cc1C=O, C16H15N3O**

35
C#C[C@@H](Cc1ccncn1)Cc1ccc(N)cc1C=O
C 3.45 -2.10 -2.97
C 2.63 -1.48 -2.34
C 1.64 -0.76 -1.56
C 0.25 -1.42 -1.72
C -0.90 -0.52 -1.39
C -1.04 0.73 -2.00
C -2.13 1.50 -1.63
N -3.02 1.10 -0.72
C -2.81 -0.12 -0.23
N -1.81 -0.95 -0.51
C 2.12 -0.68 -0.09
C 1.09 -0.21 0.90
C 0.53 -1.14 1.77
C -0.48 -0.81 2.67
C -0.99 0.49 2.72
N -1.99 0.84 3.62
C -0.41 1.44 1.88
C 0.61 1.11 0.98
C 1.12 2.23 0.17
O 1.96 2.17 -0.69
H 4.18 -2.64 -3.54
H 1.59 0.26 -1.94
H 0.15 -1.74 -2.76
H 0.18 -2.31 -1.09
H -0.33 1.09 -2.73
H -2.29 2.48 -2.06
H -3.53 -0.48 0.49
H 2.44 -1.68 0.21
H 3.00 -0.04 -0.08
H 0.88 -2.16 1.74
H -0.89 -1.57 3.31
H -2.54 1.63 3.33
H -2.56 0.08 3.92
H -0.76 2.47 1.91
H 0.65 3.20 0.42

Rotational constants (GHz): 0.515, 0.311, 0.270

**c1c[nH]c(CCC[C@@H]2CNCC[C@@H]3CCCC[C@@H]32)c1, C17H28N2**

47
c1c[nH]c(CCC[C@@H]2CNCC[C@@H]3CCCC[C@@H]32)c1
C -1.23 4.47 0.80
C -1.82 3.42 1.47
N -0.81 2.66 2.01
C 0.41 3.19 1.70
C 1.69 2.54 2.12
C 1.79 1.08 1.67
C 1.74 0.94 0.15
C 1.41 -0.49 -0.32
C 1.93 -0.65 -1.75
N 1.45 -1.84 -2.44
C 1.38 -3.06 -1.65
C -0.01 -3.24 -1.04
C -0.36 -2.29 0.11
C -1.83 -2.46 0.51
C -2.79 -1.84 -0.51
C -2.46 -0.38 -0.77
C -1.01 -0.21 -1.19
C -0.08 -0.80 -0.13
C 0.18 4.32 0.94
H -1.75 5.24 0.27
H -2.85 3.16 1.60
H -0.95 1.82 2.54
H 2.51 3.12 1.70
H 1.80 2.59 3.21
H 0.97 0.51 2.12
H 2.71 0.65 2.05
H 1.00 1.62 -0.26
H 2.70 1.25 -0.26
H 1.97 -1.18 0.32
H 1.62 0.22 -2.33
H 3.03 -0.62 -1.69
H 2.01 -1.99 -3.26
H 2.15 -3.12 -0.87
H 1.56 -3.90 -2.32
H -0.11 -4.26 -0.66
H -0.73 -3.13 -1.85
H 0.26 -2.59 0.97
H -1.99 -1.97 1.48
H -2.06 -3.52 0.65
H -3.82 -1.94 -0.15
H -2.74 -2.40 -1.45
H -3.13 0.02 -1.54
H -2.64 0.20 0.14
H -0.79 0.86 -1.33
H -0.83 -0.70 -2.15
H -0.37 -0.31 0.81
H 0.94 4.96 0.54

Rotational constants (GHz): 0.591, 0.245, 0.203

**c1c[nH]c(CCC[C@@H]2CNCC[C@H]3CCCC[C@H]32)c1, C17H28N2**

47
c1c[nH]c(CCC[C@@H]2CNCC[C@H]3CCCC[C@H]32)c1
C -3.31 1.80 1.71
C -3.29 1.03 2.85
N -2.02 1.12 3.38
C -1.24 1.93 2.61
C 0.21 2.14 2.90
C 1.11 1.48 1.84
C 0.96 -0.04 1.84
C 1.31 -0.70 0.49
C 2.73 -0.30 0.06
N 3.39 -1.21 -0.87
C 2.96 -1.15 -2.26
C 1.47 -1.36 -2.53
C 0.59 -0.23 -1.98
C -0.65 0.02 -2.84
C -1.68 -1.10 -2.72
C -2.11 -1.27 -1.27
C -0.89 -1.53 -0.38
C 0.17 -0.43 -0.51
C -2.02 2.37 1.56
H -4.16 1.95 1.07
H -4.05 0.44 3.32
H -1.71 0.65 4.21
H 0.45 1.74 3.89
H 0.43 3.21 2.94
H 0.83 1.89 0.87
H 2.15 1.76 2.02
H 1.59 -0.47 2.63
H -0.07 -0.30 2.08
H 1.35 -1.78 0.66
H 3.35 -0.26 0.96
H 2.75 0.70 -0.38
H 3.31 -2.16 -0.53
H 3.25 -0.17 -2.65
H 3.54 -1.89 -2.81
H 1.16 -2.33 -2.14
H 1.34 -1.41 -3.62
H 1.19 0.69 -2.03
H -0.35 0.15 -3.88
H -1.12 0.95 -2.52
H -2.54 -0.88 -3.35
H -1.25 -2.04 -3.09
H -2.61 -0.36 -0.93
H -2.82 -2.09 -1.17
H -0.45 -2.49 -0.65
H -1.20 -1.61 0.66
H -0.32 0.50 -0.22
H -1.69 3.03 0.77

Rotational constants (GHz): 0.559, 0.264, 0.203

**O=CC=C=CC1CC1, C7H8O**

16
O=CC=C=CC1CC1
O 4.06 1.55 1.46
C 2.90 1.24 1.30
C 2.21 1.32 0.00
C 0.95 0.96 -0.10
C -0.30 0.58 -0.14
C -0.75 -0.80 -0.42
C -2.02 -1.00 -1.20
C -1.99 -1.30 0.27
H 2.28 0.89 2.14
H 2.78 1.66 -0.85
H -1.07 1.33 0.02
H 0.04 -1.52 -0.58
H -2.55 -0.12 -1.53
H -2.05 -1.83 -1.89
H -2.00 -2.33 0.58
H -2.50 -0.62 0.93

Rotational constants (GHz): 8.809, 0.713, 0.689